Reaction thermochemistry (computed, gas phase, 298.15 K, from a machine-learned potential, ±0.6 kcal/mol)

reaction	type	ΔH (kcal/mol)	Gibbs energy of reaction (kcal/mol)
N#Cc1cscn1 + O → NC(=O)c1cscn1	addition of water to the C≡N bond	-24.1	-12.9
N#Cc1cscn1 + ClCl → N#Cc1ncsc1Cl + Cl	chlorination of the aromatic ring	-23.0	-22.6
N#Cc1cscn1 + O[N+](=O)[O-] → N#Cc1ncsc1[N+](=O)[O-] + O	nitration of the aromatic ring with nitric acid	-18.2	-17.0
N#Cc1cscn1 + ClCl → N#Cc1csc(Cl)n1 + Cl	chlorination of the aromatic ring	-25.7	-25.3
N#Cc1cscn1 + O[N+](=O)[O-] → N#Cc1csc([N+](=O)[O-])n1 + O	nitration of the aromatic ring with nitric acid	-20.8	-19.6
N#Cc1cscn1 + C → C#N + Cc1cscn1	exchange of groups with methane	4.2	3.6